Computed conformers of COC(CB(O)O)(OC)S(C)(=O)=O (isolated molecules, atoms numbered as in the SMILES, hydrogens last, machine-learned potential, ±0.004 eV)

conformer	shape	energy above the lowest (eV)
1	C1-O2-C3-C4 35°; O2-C3-C4-B5 159°; C3-C4-B5-O6 49°; C4-B5-O6-H19 -3°; C4-B5-O7-H20 -177°; hydrogen bond O6-H···O12 1.79 Å	0.000
2	C1-O2-C3-C4 -62°; O2-C3-C4-B5 -44°; C3-C4-B5-O6 21°; C4-B5-O6-H19 -16°; C4-B5-O7-H20 -178°; hydrogen bond O6-H···O2 2.15 Å	0.166
3	C1-O2-C3-C4 -55°; O2-C3-C4-B5 -172°; C3-C4-B5-O6 90°; C4-B5-O6-H19 -11°; C4-B5-O7-H20 8°; hydrogen bond O6-H···O13 2.11 Å	0.257
4	C1-O2-C3-C4 -174°; O2-C3-C4-B5 169°; C3-C4-B5-O6 169°; C4-B5-O6-H19 -4°; C4-B5-O7-H20 15°; hydrogen bond O7-H···O8 2.16 Å	0.319
5	C1-O2-C3-C4 64°; O2-C3-C4-B5 41°; C3-C4-B5-O6 105°; C4-B5-O6-H19 175°; C4-B5-O7-H20 -178°	0.467